Geometry and vibrations, calculated (isolated molecules, Å, at the energy minimum)

C=CC/C=C/C=C\Oc1ccccc1, C13H14O:

28
C=CC/C=C/C=C\Oc1ccccc1 C13H14O
C 5.274 -2.807 -1.268
C 4.397 -1.881 -0.884
C 3.087 -1.619 -1.569
C 1.927 -1.949 -0.677
C 1.032 -1.053 -0.239
C -0.075 -1.394 0.633
C -0.974 -0.520 1.096
O -0.862 0.820 0.839
C -2.029 1.541 0.773
C -1.945 2.891 1.099
C -3.082 3.682 1.024
C -4.299 3.133 0.629
C -4.367 1.786 0.298
C -3.233 0.982 0.361
H 5.089 -3.428 -2.135
H 6.197 -2.967 -0.730
H 4.605 -1.279 -0.006
H 3.023 -0.568 -1.859
H 3.040 -2.217 -2.482
H 1.841 -2.983 -0.359
H 1.119 -0.016 -0.545
H -0.187 -2.423 0.945
H -1.798 -0.803 1.738
H -0.993 3.296 1.410
H -3.018 4.730 1.281
H -5.184 3.751 0.576
H -5.304 1.354 -0.024
H -3.279 -0.059 0.074

Vibrational wavenumbers, cm⁻¹: 21, 32, 44, 60, 96, 125, 154, 197, 241, 284, 351, 367, 420, 424, 485, 495, 513, 567, 622, 660, 703, 710, 768, 775, 838, 847, 862, 906, 912, 935, 936, 948, 981, 999, 1003, 1016, 1020, 1039, 1051, 1071, 1098, 1127, 1170, 1179, 1187, 1235, 1255, 1278, 1300, 1320, 1324, 1326, 1339, 1353, 1434, 1456, 1481, 1491, 1530, 1639, 1646, 1670, 1691, 1718, 3026, 3074, 3138, 3141, 3154, 3166, 3175, 3186, 3193, 3196, 3205, 3210, 3215, 3235
Zero-point energy: 610 kJ/mol
Entropy at 298.15 K (vibrations below 60 cm^-1 counted as 60): 490.9 J/(mol K)
Rotational constants (GHz): 2.500, 0.200, 0.193

C=CC/C=C\C=C/Oc1ccccc1, C13H14O:

28
C=CC/C=C\C=C/Oc1ccccc1 C13H14O
C 3.819 -2.604 -0.004
C 4.508 -1.464 -0.036
C 4.018 -0.169 -0.629
C 2.781 -0.303 -1.462
C 1.535 0.025 -1.087
C 1.158 0.541 0.216
C -0.084 0.922 0.536
O -1.082 0.937 -0.398
C -2.374 0.828 0.051
C -3.355 1.398 -0.754
C -4.687 1.299 -0.379
C -5.043 0.640 0.795
C -4.055 0.069 1.585
C -2.714 0.153 1.217
H 2.825 -2.672 -0.425
H 4.236 -3.491 0.449
H 5.499 -1.433 0.403
H 4.817 0.246 -1.249
H 3.869 0.553 0.176
H 2.918 -0.719 -2.453
H 0.729 -0.109 -1.796
H 1.900 0.623 0.997
H -0.356 1.289 1.516
H -3.057 1.910 -1.657
H -5.449 1.743 -1.004
H -6.082 0.568 1.084
H -4.322 -0.457 2.491
H -1.951 -0.322 1.817

Vibrational wavenumbers, cm⁻¹: 13, 24, 38, 53, 105, 135, 156, 215, 233, 279, 358, 419, 420, 478, 496, 524, 542, 601, 621, 629, 703, 715, 761, 768, 806, 840, 858, 898, 912, 939, 940, 958, 980, 982, 1000, 1006, 1017, 1024, 1043, 1062, 1098, 1102, 1148, 1171, 1188, 1229, 1253, 1276, 1292, 1324, 1326, 1346, 1354, 1386, 1447, 1471, 1490, 1491, 1530, 1638, 1643, 1662, 1689, 1712, 3029, 3065, 3144, 3156, 3158, 3180, 3185, 3186, 3193, 3204, 3208, 3210, 3215, 3241
Zero-point energy: 611 kJ/mol
Entropy at 298.15 K (vibrations below 60 cm^-1 counted as 60): 486.5 J/(mol K)
Rotational constants (GHz): 2.206, 0.229, 0.218

C=CC/C=C/C=C/[S@@](C)=O, C8H12OS:

22
C=CC/C=C/C=C/[S@@](C)=O C8H12OS
C -3.229 0.514 -3.498
C -1.983 0.336 -3.064
C -1.313 1.205 -2.038
C -0.959 0.426 -0.808
C 0.291 0.233 -0.365
C 0.593 -0.541 0.823
C 1.828 -0.737 1.295
S 2.063 -1.768 2.716
C 2.762 -0.486 3.769
O 0.724 -2.084 3.260
H -3.670 -0.146 -4.230
H -3.838 1.330 -3.130
H -1.397 -0.493 -3.444
H -0.404 1.643 -2.456
H -1.985 2.025 -1.776
H -1.783 -0.023 -0.263
H 1.124 0.672 -0.906
H -0.230 -0.991 1.370
H 2.726 -0.360 0.820
H 3.678 -0.108 3.317
H 2.022 0.303 3.880
H 2.981 -0.949 4.728

Vibrational wavenumbers, cm⁻¹: 34, 50, 78, 93, 110, 181, 209, 227, 229, 312, 346, 369, 402, 423, 474, 560, 663, 692, 760, 779, 857, 907, 939, 949, 950, 969, 975, 1020, 1021, 1071, 1117, 1130, 1161, 1197, 1250, 1293, 1308, 1322, 1329, 1331, 1354, 1454, 1456, 1472, 1480, 1639, 1689, 1703, 3029, 3043, 3077, 3142, 3143, 3148, 3150, 3156, 3158, 3160, 3171, 3237
Zero-point energy: 472 kJ/mol
Entropy at 298.15 K (vibrations below 60 cm^-1 counted as 60): 457.8 J/(mol K)
Rotational constants (GHz): 4.160, 0.314, 0.304

C=CC/C=C\C=C/[S@@](C)=O, C8H12OS:

22
C=CC/C=C\C=C/[S@@](C)=O C8H12OS
C 2.659 1.405 -0.263
C 2.987 0.283 -0.900
C 2.386 -1.075 -0.648
C 1.518 -1.147 0.569
C 0.185 -0.984 0.604
C -0.636 -0.704 -0.561
C -1.949 -0.431 -0.540
S -2.943 -0.416 0.929
C -3.165 1.368 0.969
O -4.255 -0.993 0.552
H 1.911 1.414 0.517
H 3.135 2.342 -0.514
H 3.741 0.319 -1.679
H 3.200 -1.796 -0.543
H 1.836 -1.384 -1.540
H 2.027 -1.320 1.510
H -0.320 -1.056 1.558
H -0.145 -0.694 -1.526
H -2.521 -0.244 -1.442
H -3.617 1.682 0.030
H -3.834 1.583 1.799
H -2.198 1.845 1.121

Vibrational wavenumbers, cm⁻¹: 14, 26, 38, 107, 134, 185, 226, 230, 231, 300, 352, 364, 466, 484, 553, 599, 657, 690, 741, 768, 812, 896, 940, 952, 959, 967, 976, 991, 1013, 1025, 1077, 1103, 1120, 1198, 1243, 1281, 1326, 1327, 1346, 1361, 1442, 1452, 1454, 1471, 1494, 1618, 1690, 1692, 3037, 3040, 3069, 3147, 3149, 3154, 3156, 3158, 3160, 3175, 3183, 3242
Zero-point energy: 473 kJ/mol
Entropy at 298.15 K (vibrations below 60 cm^-1 counted as 60): 453.3 J/(mol K)
Rotational constants (GHz): 2.735, 0.451, 0.421

C=CC/C=C/C=C/[SiH3], C7H12Si:

20
C=CC/C=C/C=C/[SiH3] C7H12Si
C -2.390 -0.115 3.579
C -1.922 0.441 2.463
C -0.465 0.655 2.170
C -0.030 -0.101 0.951
C 0.434 0.469 -0.169
C 0.837 -0.285 -1.343
C 1.303 0.267 -2.479
Si 1.807 -0.737 -3.948
H -3.450 -0.254 3.736
H -1.722 -0.442 4.365
H -2.615 0.754 1.690
H -0.269 1.718 2.016
H 0.120 0.334 3.036
H -0.124 -1.182 0.991
H 0.524 1.550 -0.222
H 0.746 -1.366 -1.269
H 1.378 1.351 -2.510
H 0.995 -0.392 -5.133
H 3.223 -0.499 -4.295
H 1.617 -2.165 -3.627

Vibrational wavenumbers, cm⁻¹: 44, 61, 88, 117, 123, 194, 232, 247, 352, 389, 437, 493, 638, 647, 675, 794, 817, 870, 908, 938, 948, 949, 955, 976, 976, 1021, 1031, 1072, 1128, 1153, 1212, 1260, 1297, 1319, 1323, 1332, 1356, 1456, 1480, 1625, 1688, 1700, 2241, 2246, 2251, 3028, 3075, 3119, 3130, 3139, 3142, 3145, 3154, 3237
Zero-point energy: 426 kJ/mol
Entropy at 298.15 K (vibrations below 60 cm^-1 counted as 60): 424.3 J/(mol K)
Rotational constants (GHz): 8.866, 0.421, 0.414

C=CC/C=C\C=C\[SiH3], C7H12Si:

20
C=CC/C=C\C=C\[SiH3] C7H12Si
C -3.454 -1.952 0.737
C -2.311 -1.464 0.258
C -1.331 -0.660 1.064
C -1.248 0.748 0.551
C -0.192 1.340 -0.030
C 1.110 0.740 -0.269
C 2.134 1.392 -0.853
Si 3.780 0.605 -1.157
H -3.736 -1.804 1.771
H -4.134 -2.511 0.111
H -2.056 -1.620 -0.785
H -0.353 -1.140 1.041
H -1.659 -0.644 2.106
H -2.161 1.323 0.645
H -0.302 2.367 -0.362
H 1.254 -0.290 0.041
H 1.960 2.422 -1.154
H 4.859 1.337 -0.462
H 3.734 -0.784 -0.657
H 4.104 0.594 -2.598

Vibrational wavenumbers, cm⁻¹: 28, 70, 88, 118, 127, 168, 260, 264, 342, 431, 457, 555, 636, 663, 668, 760, 818, 857, 908, 937, 948, 954, 957, 976, 985, 998, 1021, 1027, 1098, 1152, 1219, 1261, 1290, 1303, 1323, 1341, 1431, 1456, 1487, 1615, 1683, 1694, 2243, 2246, 2250, 3041, 3094, 3118, 3142, 3144, 3153, 3154, 3166, 3236
Zero-point energy: 427 kJ/mol
Entropy at 298.15 K (vibrations below 60 cm^-1 counted as 60): 422.7 J/(mol K)
Rotational constants (GHz): 4.759, 0.517, 0.483